## Bonds broken and formed (calculated, gas phase, 298.15 K, bond dissociation enthalpies in kJ/mol, machine-learned potential, ±1.9 kJ/mol)

OCc1cnco1 + methane, C → methanol, CO + Cc1cnco1; broken O-C in OCc1cnco1 328.1, C-H in methane, C 438.0; formed O-C in methanol, CO 384.1, C-H in Cc1cnco1 369.7; ΔH 766.1 - 753.8 = 12.3 kJ/mol